# Calculated electron affinities of radicals (isolated molecules, 298.15 K, ±0.6 kcal/mol)

radical: anion; electron affinity (kcal/mol)
CSc1ccc2nc([NH])[nH]c2c1: CSc1ccc2nc([NH-])[nH]c2c1; 53.7
C#Cc1ccc2ccc(S([CH2])(=O)=O)nc2c1: C#Cc1ccc2ccc(S([CH2-])(=O)=O)nc2c1; 59.2
CSc1ccc2c(c1)[N]C(N)=N2: CSc1ccc2nc(N)[n-]c2c1; 61.5
[C]#Cc1ccc2ccc(S(C)(=O)=O)nc2c1: [C-]#Cc1ccc2ccc(S(C)(=O)=O)nc2c1; 86.1